Calculated vibrations of CS/C=C/C(=O)OCc1ccc(C#N)cc1, C12H11NO2S (gas phase, harmonic):

Frequencies (harmonic, cm-1): 14, 25, 31, 64, 79, 98, 120, 145, 148, 205, 220, 225, 250, 294, 339, 387, 407, 418, 463, 531, 549, 582, 656, 700, 708, 715, 744, 763, 832, 848, 854, 856, 876, 936, 969, 979, 984, 994, 1006, 1012, 1042, 1047, 1132, 1182, 1199, 1219, 1245, 1270, 1287, 1324, 1330, 1356, 1363, 1409, 1445, 1480, 1491, 1497, 1548, 1615, 1640, 1662, 1762, 2281, 3058, 3089, 3150, 3154, 3158, 3167, 3185, 3202, 3209, 3211, 3216
Zero-point energy: 5.558 eV
Entropy at 298.15 K (vibrations below 60 cm^-1 counted as 60): 540.8 J/(mol K)
Rotational constants (GHz): 0.941, 0.168, 0.155